Calculated positions (Å) and forces (eV/Å, ±0.009), a distorted molecule. Atoms in the order of the SMILES, hydrogens last

O=C(O)CCc1ccco1:

Energy above the relaxed shape: 3.607 eV

atom x y z Fx Fy Fz
O1 -2.245 1.012 -0.352 -6.314 7.991 10.817
C2 -1.695 0.466 -1.087 3.891 -9.765 -13.313
O3 -2.489 -0.594 -1.938 0.126 1.240 1.496
C4 -0.392 0.461 -1.796 2.536 -1.826 6.143
C5 0.665 1.037 -0.731 -4.856 2.930 1.663
C6 0.886 0.249 0.564 1.815 0.821 -7.882
C7 0.325 0.258 1.688 -3.935 -0.746 7.220
C8 0.849 -0.910 2.397 0.319 0.717 -1.420
C9 1.705 -1.502 1.574 3.617 -1.508 -1.988
O10 1.724 -0.798 0.403 0.863 -0.140 -0.456
H11 -3.421 -0.534 -1.619 1.102 -0.037 -0.291
H12 -0.091 -0.550 -1.991 -0.266 -0.806 0.117
H13 -0.387 0.855 -2.708 -0.284 2.489 -3.355
H14 0.039 2.101 -0.370 2.034 -2.765 -0.745
H15 1.501 1.396 -1.211 2.164 0.400 -0.803
H16 -0.535 0.813 2.129 1.161 -0.093 -0.909
H17 0.688 -1.360 3.284 -1.027 -0.512 3.032
H18 2.635 -2.268 1.543 -2.945 1.610 0.674